## Calculated vibrations (gas phase, harmonic)

### CN(/C=C/C(C)(C)C)CCCO, C10H21NO

Vibrational wavenumbers, cm⁻¹: 30, 39, 88, 103, 124, 152, 174, 235, 243, 260, 291, 302, 313, 331, 340, 351, 380, 402, 431, 494, 505, 534, 565, 618, 774, 818, 838, 885, 914, 937, 943, 951, 961, 970, 978, 1015, 1051, 1055, 1091, 1114, 1123, 1157, 1197, 1214, 1237, 1244, 1256, 1302, 1313, 1335, 1343, 1378, 1382, 1396, 1397, 1402, 1422, 1427, 1459, 1463, 1486, 1486, 1490, 1495, 1498, 1506, 1510, 1510, 1518, 1523, 1527, 1708, 2972, 2977, 2982, 3021, 3023, 3029, 3042, 3065, 3090, 3091, 3095, 3096, 3099, 3103, 3106, 3108, 3110, 3134, 3158, 3209, 3714
Zero-point energy: 8.216 eV
Entropy at 298.15 K (vibrations below 60 cm^-1 counted as 60): 494.9 J/(mol K)
Rotational constants (GHz): 1.463, 0.446, 0.410

### O=C[C@H]1CC[C@H](F)C1, C6H9FO

Vibrational wavenumbers, cm⁻¹: 46, 82, 187, 241, 357, 388, 420, 610, 663, 733, 809, 864, 875, 925, 930, 966, 986, 1015, 1040, 1088, 1127, 1179, 1211, 1230, 1261, 1318, 1329, 1350, 1360, 1381, 1387, 1419, 1476, 1485, 1506, 1777, 2920, 3054, 3061, 3071, 3076, 3108, 3115, 3130, 3135
Zero-point energy: 3.886 eV
Entropy at 298.15 K (vibrations below 60 cm^-1 counted as 60): 361.2 J/(mol K)
Rotational constants (GHz): 4.188, 1.423, 1.313

### O=C[C@H]1CC[C@@H](F)C1, C6H9FO

Vibrational wavenumbers, cm⁻¹: 23, 75, 188, 315, 339, 372, 399, 456, 627, 760, 807, 861, 882, 920, 952, 998, 1013, 1025, 1041, 1107, 1112, 1204, 1212, 1250, 1294, 1302, 1321, 1352, 1354, 1364, 1389, 1418, 1475, 1485, 1504, 1781, 2903, 3050, 3055, 3067, 3092, 3105, 3120, 3125, 3129
Zero-point energy: 3.882 eV
Entropy at 298.15 K (vibrations below 60 cm^-1 counted as 60): 363.0 J/(mol K)
Rotational constants (GHz): 3.956, 1.345, 1.228